# Isomers (computed, isolated molecules, 298.15 K, from a machine-learned potential, ±0.3 kcal/mol)

## C13H24N4O5S

{"isomer": "CC(C)[C@@H](COCN)Oc1snc([N+](=O)[O-])c1CCO[C@@H](C)N", "relative_enthalpy_kcal_per_mol": 3.6}
{"isomer": "CC(C)[C@@H](COCN)Oc1snc([N+](=O)[O-])c1CCO[C@H](C)N", "relative_enthalpy_kcal_per_mol": 0.0}

## C6H8N8O4S

{"isomer": "NS(=O)(=O)c1nnn(CN(/C=N/O)c2cnoc2)n1", "relative_enthalpy_kcal_per_mol": 0.3}
{"isomer": "NS(=O)(=O)c1nnn(CN(/C=N\\O)c2cnoc2)n1", "relative_enthalpy_kcal_per_mol": 0.0}

## C11H19NS

{"isomer": "C[C@@H]1[C@H]2C[C@@H]3NCS[C@@H]3[C@@H]2C[C@@H]1C", "relative_enthalpy_kcal_per_mol": 0.0}
{"isomer": "C[C@@H]1[C@@H]2C[C@@H]3NCS[C@H]3[C@@H]2C[C@@H]1C", "relative_enthalpy_kcal_per_mol": 2.6}
{"isomer": "C[C@@H]1[C@H]2C[C@H]3NCS[C@@H]3[C@H]2C[C@@H]1C", "relative_enthalpy_kcal_per_mol": 1.0}
{"isomer": "C[C@@H]1[C@H]2C[C@H]3NCS[C@@H]3[C@@H]2C[C@H]1C", "relative_enthalpy_kcal_per_mol": 18.2}